## Enthalpies of isomers of C12H17N3O3 (calculated, isolated molecules, 298.15 K, from a machine-learned potential, ±0.8 kcal/mol)

isomer	relative enthalpy (kcal/mol)
O[C@H]1C[C@H]2O[C@@H](COc3ncccn3)CC[C@H]2N1	0.0
Nc1ccc(C(O)(O)[C@]23CCN[C@H]2ONC3)cc1	21.5
CO[C@H]1CNCC[C@@]1(OC)C(=O)c1cccnn1	48.9
CO/C(CN(C)C)=N/Cc1ccc([N+](=O)[O-])cc1	76.4